**Conformers, calculated (gas phase, atoms numbered as in the SMILES, hydrogens last, from a machine-learned potential, ±0.004 eV)**

**C[C@@]1(C#N)C[C@](C)(N)[C@](C)(C(=O)O)C1**

conformer  shape                                                                                       relative energy (eV)
1          C5-C6-N8-H23 55°; C6-C9-C11-O12 24°; C9-C11-O13-H28 -178°; hydrogen bond N8-H···O12 2.29 Å  0.000
2          C5-C6-N8-H23 84°; C6-C9-C11-O12 155°; C9-C11-O13-H28 3°; hydrogen bond O13-H···N8 1.68 Å    0.004
3          C5-C6-N8-H23 -54°; C6-C9-C11-O12 -109°; C9-C11-O13-H28 -178°                                0.039
4          C5-C6-N8-H23 -51°; C6-C9-C11-O12 25°; C9-C11-O13-H28 -177°                                  0.059

**COC(=O)[C@@H]1C[N@@]1B(O)O**

conformer  shape                                                                                           relative energy (eV)
1          C1-O2-C3-O4 0°; O2-C3-C5-C6 -145°; C6-N7-B8-O9 -61°; N7-B8-O9-H17 -1°; N7-B8-O10-H18 174°       0.000
2          C1-O2-C3-O4 -1°; O2-C3-C5-C6 41°; C6-N7-B8-O9 122°; N7-B8-O9-H17 174°; N7-B8-O10-H18 -1°        0.020
3          C1-O2-C3-O4 0°; O2-C3-C5-C6 -142°; C6-N7-B8-O9 132°; N7-B8-O9-H17 175°; N7-B8-O10-H18 -175°     0.130
4          C1-O2-C3-O4 -1°; O2-C3-C5-C6 41°; C6-N7-B8-O9 -50°; N7-B8-O9-H17 -175°; N7-B8-O10-H18 175°      0.139
5          C1-O2-C3-O4 -175°; O2-C3-C5-C6 -121°; C6-N7-B8-O9 131°; N7-B8-O9-H17 173°; N7-B8-O10-H18 -175°  0.513

**Nc1ccc([C@@H]2C(=O)NC(=O)[C@@H]2C2CC2)cc1**

conformer  shape                                                      relative energy (eV)
1          H18-N1-C2-C3 26°; C4-C5-C6-C7 -153°; C10-C12-C13-C14 82°   0.000
2          H18-N1-C2-C3 157°; C4-C5-C6-C7 -141°; C10-C12-C13-C14 85°  0.002
3          H18-N1-C2-C3 -156°; C4-C5-C6-C7 47°; C10-C12-C13-C14 48°   0.036
4          H18-N1-C2-C3 157°; C4-C5-C6-C7 42°; C10-C12-C13-C14 44°    0.043